**Computed bond lengths and angles of N[C@](S)(C#Cc1ncon1)c1nnns1 (isolated molecules, atoms numbered as in the SMILES, hydrogens last)**

bond: length (Å)
N1-C2: 1.440
C2-S3: 1.865
C2-C4: 1.464
C4#C5: 1.205
C5-C6: 1.422
C6:N7: 1.380
N7:C8: 1.290
C8:O9: 1.333
O9:N10: 1.393
C2-C11: 1.507
C11:N12: 1.307
N12:N13: 1.355
N13:N14: 1.279
N14:S15: 1.678
N10:C6: 1.310
S15:C11: 1.691
N1-H16: 1.013
N1-H17: 1.011
S3-H18: 1.340
C8-H19: 1.076

angle: value (degrees)
N1-C2-S3: 116.1
N1-C2-C4: 110.3
N1-C2-C11: 108.1
S3-C2-C4: 104.4
S3-C2-C11: 107.1
C4-C2-C11: 110.8
C2-C4-C5: 178.8
C4-C5-C6: 178.3
C5-C6-N7: 123.1
C5-C6-N10: 121.9
N7-C6-N10: 114.9
C6-N7-C8: 101.1
N7-C8-O9: 114.6
C8-O9-N10: 106.3